# Electron affinities of radicals (computed, isolated molecules, 298.15 K, machine-learned potential, ±0.02 eV)

radical: anion; electron affinity (eV)
CC(=O)OC1CC[C](C=O)CC1: CC(=O)OC1CC[C-](C=O)CC1; 1.822
[CH2]C(=O)OC1CCC(C=O)CC1: [CH2-]C(=O)OC1CCC(C=O)CC1; 1.996